**Geometry and vibrations (computed, isolated molecules, Å, at the energy minimum)**

**C[C@@H]1C[C@H](C(N)=O)C(=O)O1, C6H9NO3**

19
C[C@@H]1C[C@H](C(N)=O)C(=O)O1 C6H9NO3
C 1.8108 -1.3244 1.6582
C 1.2360 -0.9462 0.3195
C 0.8548 0.5194 0.1626
C -0.3100 0.4519 -0.8094
C -1.2849 1.6181 -0.6961
N -2.5095 1.3955 -1.2224
O -0.9266 2.6757 -0.2160
C -0.8960 -0.9276 -0.5461
O -1.9744 -1.3455 -0.8740
O -0.0079 -1.6725 0.1285
H 2.7498 -0.7945 1.8142
H 1.1194 -1.0497 2.4530
H 2.0021 -2.3936 1.7119
H 1.9019 -1.2605 -0.4872
H 0.5125 0.9289 1.1128
H 1.6804 1.1297 -0.1903
H 0.0413 0.4352 -1.8460
H -3.1965 2.1168 -1.0972
H -2.8032 0.4430 -1.3762

Harmonic vibrations (cm^-1): 54, 74, 129, 203, 244, 281, 314, 382, 430, 473, 489, 586, 597, 622, 635, 690, 732, 841, 881, 951, 959, 996, 1051, 1102, 1133, 1161, 1171, 1215, 1230, 1248, 1299, 1336, 1380, 1394, 1404, 1431, 1494, 1502, 1508, 1631, 1768, 1820, 3041, 3046, 3049, 3077, 3130, 3141, 3147, 3540, 3698
Zero-point energy: 96.8 kcal/mol
Entropy at 298.15 K (vibrations below 60 cm^-1 counted as 60): 399.3 J/(mol K)
Rotational constants (GHz): 2.310, 1.038, 0.762

**CCOC(=S)Cc1ccc(C)cc1, C11H14OS**

27
CCOC(=S)Cc1ccc(C)cc1 C11H14OS
C 0.6282 0.4029 -3.9347
C 0.8371 -0.8711 -3.1579
O 1.3372 -0.4926 -1.8643
C 1.5563 -1.4457 -0.9659
S 1.3640 -3.0479 -1.2076
C 1.9662 -0.8263 0.3464
C 0.7582 -0.2414 1.0388
C -0.0538 -1.0485 1.8334
C -1.1936 -0.5297 2.4348
C -1.5546 0.8060 2.2588
C -2.7712 1.3712 2.9357
C -0.7404 1.6071 1.4606
C 0.4013 1.0916 0.8569
H 1.5657 0.9419 -4.0542
H -0.0840 1.0495 -3.4263
H 0.2374 0.1668 -4.9227
H 1.5616 -1.5350 -3.6280
H -0.0869 -1.4307 -3.0172
H 2.4250 -1.5954 0.9605
H 2.6960 -0.0415 0.1444
H 0.2052 -2.0903 1.9726
H -1.8138 -1.1720 3.0469
H -3.1500 2.2391 2.3988
H -2.5376 1.6866 3.9533
H -3.5674 0.6309 2.9947
H -1.0022 2.6464 1.3087
H 1.0161 1.7281 0.2338

Harmonic vibrations (cm^-1): 19, 27, 37, 49, 89, 122, 166, 186, 240, 265, 321, 327, 372, 411, 413, 456, 501, 558, 646, 651, 716, 757, 778, 818, 832, 851, 856, 894, 961, 972, 984, 1011, 1042, 1065, 1068, 1126, 1132, 1160, 1184, 1203, 1222, 1240, 1250, 1299, 1306, 1324, 1344, 1360, 1403, 1418, 1432, 1445, 1480, 1496, 1497, 1502, 1504, 1522, 1554, 1625, 1664, 3038, 3053, 3062, 3064, 3105, 3108, 3126, 3135, 3142, 3142, 3169, 3169, 3185, 3187
Zero-point energy: 141.3 kcal/mol
Entropy at 298.15 K (vibrations below 60 cm^-1 counted as 60): 492.2 J/(mol K)
Rotational constants (GHz): 1.133, 0.386, 0.327

**O=C[C@@]1(Cl)C[C@@H]1/C=N/O, C5H6ClNO2**

15
O=C[C@@]1(Cl)C[C@@H]1/C=N/O C5H6ClNO2
O 1.3163 -1.7886 2.0434
C 1.8368 -1.1832 1.1400
C 1.0622 -0.6957 -0.0371
Cl 2.0460 0.0789 -1.2597
C -0.1467 -1.4808 -0.4509
C -0.3379 -0.1712 0.2533
C -0.8477 0.9901 -0.4861
N -1.5179 1.8656 0.1525
O -1.9371 2.8837 -0.7094
H 2.9126 -0.9496 1.1304
H -0.3509 -1.5087 -1.5107
H -0.3347 -2.3831 0.1113
H -0.6075 -0.2118 1.2994
H -0.6640 1.0914 -1.5521
H -2.4296 3.4631 -0.1243

Harmonic vibrations (cm^-1): 71, 82, 134, 157, 220, 263, 290, 322, 406, 444, 449, 520, 557, 698, 839, 885, 920, 957, 973, 993, 1047, 1087, 1108, 1194, 1205, 1256, 1281, 1367, 1404, 1460, 1482, 1698, 1769, 2982, 3137, 3147, 3189, 3251, 3845
Zero-point energy: 67.3 kcal/mol
Entropy at 298.15 K (vibrations below 60 cm^-1 counted as 60): 401.2 J/(mol K)
Rotational constants (GHz): 2.097, 0.832, 0.679

**O=C[C@@]1(Cl)C[C@H]1/C=N/O, C5H6ClNO2**

15
O=C[C@@]1(Cl)C[C@H]1/C=N/O C5H6ClNO2
O 2.2067 -0.1620 -0.7669
C 1.8837 -0.7550 0.2330
C 0.8098 -0.2700 1.1449
Cl 0.7605 -1.1260 2.6724
C 0.4395 1.1806 1.1195
C -0.5292 0.1803 0.5639
C -0.7941 0.1067 -0.8800
N -1.9463 -0.2972 -1.2479
O -2.0448 -0.2866 -2.6428
H 2.3607 -1.7006 0.5324
H 0.2045 1.6375 2.0673
H 0.9969 1.7765 0.4104
H -1.3726 -0.0800 1.1864
H -0.0368 0.3980 -1.6009
H -2.9385 -0.6023 -2.7915

Harmonic vibrations (cm^-1): 76, 96, 137, 165, 231, 262, 290, 312, 408, 423, 460, 494, 552, 733, 832, 864, 928, 966, 976, 1020, 1030, 1067, 1092, 1174, 1210, 1275, 1303, 1356, 1410, 1457, 1482, 1693, 1766, 2985, 3148, 3154, 3196, 3255, 3846
Zero-point energy: 67.4 kcal/mol
Entropy at 298.15 K (vibrations below 60 cm^-1 counted as 60): 398.7 J/(mol K)
Rotational constants (GHz): 2.277, 0.789, 0.680

**O=C[C@@]1(Cl)C[C@H]1/C=N\O, C5H6ClNO2**

15
O=C[C@@]1(Cl)C[C@H]1/C=N\O C5H6ClNO2
O -0.9961 -2.1684 0.7403
C -0.1055 -1.5941 1.3164
C 0.8658 -0.7050 0.6163
Cl 2.2475 -0.2794 1.6057
C 1.0558 -0.8587 -0.8579
C 0.3518 0.3649 -0.3468
C -1.0948 0.5283 -0.5731
N -1.7275 1.6381 -0.5872
O -0.8795 2.7234 -0.3228
H 0.0442 -1.6868 2.4028
H 0.4456 -1.6243 -1.3165
H 2.0601 -0.7409 -1.2324
H 0.9247 1.2774 -0.3097
H -1.7090 -0.3413 -0.7599
H -1.4831 3.4670 -0.3752

Harmonic vibrations (cm^-1): 28, 104, 135, 171, 242, 268, 288, 363, 396, 423, 470, 575, 667, 739, 832, 857, 914, 925, 934, 1014, 1030, 1060, 1092, 1179, 1199, 1305, 1320, 1349, 1408, 1424, 1474, 1704, 1767, 2985, 3146, 3205, 3221, 3253, 3849
Zero-point energy: 67.6 kcal/mol
Entropy at 298.15 K (vibrations below 60 cm^-1 counted as 60): 396.6 J/(mol K)
Rotational constants (GHz): 1.891, 0.974, 0.762

**CC(=O)Oc1ccc([N+](=O)[O-])cn1, C7H6N2O4**

19
CC(=O)Oc1ccc([N+](=O)[O-])cn1 C7H6N2O4
C 2.8018 2.1734 1.6454
C 1.8272 1.6330 0.6494
O 1.6469 2.0292 -0.4650
O 1.1518 0.5703 1.1942
C 0.2139 -0.0806 0.4264
C -0.8196 0.6189 -0.1958
C -1.7607 -0.1162 -0.8885
C -1.6080 -1.4952 -0.9137
N -2.5772 -2.3180 -1.6354
O -3.5188 -1.7441 -2.1620
O -2.3830 -3.5236 -1.6642
C -0.5500 -2.1014 -0.2603
N 0.3600 -1.3909 0.4097
H 3.5261 1.4000 1.8920
H 2.2811 2.4422 2.5617
H 3.3028 3.0370 1.2246
H -0.8693 1.6935 -0.1421
H -2.5910 0.3468 -1.3978
H -0.4343 -3.1744 -0.2787

Harmonic vibrations (cm^-1): 33, 53, 59, 86, 96, 166, 232, 288, 311, 413, 427, 430, 511, 532, 591, 604, 639, 702, 732, 778, 825, 859, 880, 945, 972, 1000, 1030, 1038, 1072, 1134, 1168, 1230, 1272, 1304, 1311, 1389, 1411, 1419, 1480, 1486, 1509, 1588, 1632, 1655, 1830, 3069, 3145, 3187, 3225, 3232, 3246
Zero-point energy: 83.2 kcal/mol
Entropy at 298.15 K (vibrations below 60 cm^-1 counted as 60): 451.3 J/(mol K)
Rotational constants (GHz): 2.838, 0.374, 0.344